Relaxed molecules, computed positions (Å). Atoms in the order of the SMILES, hydrogens last

**CC(C)(C)[C@H]1N[C@@H]1c1ccc(F)cc1**

atom  x (Å)  y (Å)  z (Å)
C1    -0.64  -2.39  1.32
C2    0.44   -2.13  0.27
C3    1.77   -2.73  0.73
C4    0.04   -2.76  -1.06
C5    0.63   -0.63  0.16
N6    1.38   -0.12  -1.00
C7    -0.05  0.23   -0.83
C8    -0.42  1.63   -0.49
C9    -1.03  1.95   0.72
C10   -1.38  3.26   1.03
C11   -1.11  4.24   0.10
F12   -1.44  5.51   0.39
C13   -0.50  3.97   -1.12
C14   -0.16  2.66   -1.40
H15   -0.36  -1.96  2.29
H16   -0.78  -3.47  1.46
H17   -1.59  -1.96  1.01
H18   2.55   -2.54  -0.01
H19   1.68   -3.81  0.88
H20   2.09   -2.29  1.68
H21   0.04   -3.85  -0.96
H22   0.74   -2.48  -1.84
H23   -0.96  -2.46  -1.35
H24   0.85   -0.15  1.11
H25   1.95   0.67   -0.71
H26   -0.67  -0.25  -1.58
H27   -1.23  1.16   1.43
H28   -1.85  3.52   1.96
H29   -0.31  4.78   -1.81
H30   0.31   2.42   -2.35

**CN(C)[C@H]1CC[C@H]1c1ccc(C#N)cc1**

atom  x (Å)  y (Å)  z (Å)
C1    0.28   -2.36  -0.24
N2    1.28   -1.32  -0.11
C3    2.61   -1.87  -0.28
C4    1.17   -0.66  1.17
C5    2.07   0.57   1.40
C6    0.86   1.30   2.03
C7    -0.10  0.21   1.45
C8    -0.92  0.65   0.27
C9    -2.30  0.49   0.30
C10   -3.10  0.89   -0.77
C11   -2.51  1.46   -1.89
C12   -3.32  1.87   -3.00
N13   -3.98  2.20   -3.89
C14   -1.12  1.64   -1.93
C15   -0.34  1.23   -0.86
H16   0.36   -2.83  -1.22
H17   -0.72  -1.94  -0.14
H18   0.40   -3.14  0.53
H19   2.69   -2.32  -1.27
H20   3.35   -1.08  -0.19
H21   2.83   -2.64  0.48
H22   1.28   -1.38  1.99
H23   2.37   1.01   0.46
H24   2.94   0.43   2.03
H25   0.88   1.28   3.11
H26   0.67   2.31   1.69
H27   -0.77  -0.23  2.18
H28   -2.76  0.04   1.17
H29   -4.17  0.75   -0.73
H30   -0.67  2.08   -2.81
H31   0.73   1.36   -0.92

**CC(=O)N/C=C\C(=O)CCN**

atom  x (Å)  y (Å)  z (Å)
C1    1.94   -3.07  -1.82
C2    0.82   -2.22  -2.33
O3    0.36   -2.32  -3.45
N4    0.33   -1.29  -1.42
C5    -0.68  -0.43  -1.73
C6    -1.19  0.48   -0.88
C7    -0.69  0.65   0.49
O8    0.22   -0.03  0.95
C9    -1.37  1.71   1.33
C10   -0.73  1.90   2.70
N11   0.63   2.42   2.68
H12   2.17   -2.89  -0.77
H13   1.68   -4.12  -1.96
H14   2.83   -2.87  -2.42
H15   0.71   -1.21  -0.48
H16   -1.06  -0.54  -2.74
H17   -1.99  1.12   -1.22
H18   -1.37  2.65   0.76
H19   -2.42  1.42   1.43
H20   -0.72  0.95   3.22
H21   -1.35  2.58   3.28
H22   1.23   1.78   2.18
H23   0.67   3.31   2.20

**C=C[C@H](S/C=C/NC(C)=O)c1ccc(C#N)cc1**

atom  x (Å)  y (Å)  z (Å)
C1    -2.83  0.35   -0.35
C2    -1.96  0.45   0.66
C3    -0.51  0.75   0.46
S4    0.51   -0.72  0.87
C5    -0.10  -1.88  -0.29
C6    0.69   -2.36  -1.25
N7    0.31   -3.36  -2.14
C8    1.13   -3.80  -3.15
C9    0.53   -4.86  -4.03
O10   2.24   -3.34  -3.32
C11   -0.01  1.88   1.33
C12   -0.12  1.81   2.72
C13   0.34   2.85   3.51
C14   0.93   3.97   2.92
C15   1.41   5.04   3.74
N16   1.79   5.91   4.40
C17   1.05   4.04   1.53
C18   0.58   2.99   0.75
H19   -3.87  0.13   -0.17
H20   -2.52  0.49   -1.38
H21   -2.29  0.30   1.68
H22   -0.32  0.99   -0.59
H23   -1.12  -2.23  -0.16
H24   1.70   -2.00  -1.40
H25   -0.60  -3.77  -2.04
H26   1.33   -5.44  -4.48
H27   -0.14  -5.52  -3.48
H28   -0.04  -4.37  -4.83
H29   -0.56  0.94   3.18
H30   0.26   2.80   4.59
H31   1.51   4.91   1.08
H32   0.68   3.05   -0.33

**CS/C=C\NC(C)=O**

atom  x (Å)  y (Å)  z (Å)
C1    -0.42  0.47   -3.33
S2    -0.35  1.40   -1.79
C3    1.14   0.77   -1.12
C4    1.21   0.22   0.09
N5    0.12   0.02   0.92
C6    0.22   -0.57  2.16
C7    -1.09  -0.78  2.87
O8    1.29   -0.91  2.63
H9    0.48   0.66   -3.92
H10   -0.53  -0.59  -3.14
H11   -1.28  0.84   -3.89
H12   2.04   0.88   -1.71
H13   2.15   -0.12  0.52
H14   -0.79  0.28   0.56
H15   -0.93  -0.68  3.94
H16   -1.43  -1.80  2.67
H17   -1.86  -0.09  2.54

**C=CC[C@H](C=C)N/C=C\c1cccs1**

atom  x (Å)  y (Å)  z (Å)
C1    -1.83  0.31   1.45
C2    -2.03  -0.83  0.79
C3    -1.00  -1.90  0.62
C4    -0.34  -1.80  -0.76
C5    0.62   -2.92  -1.07
C6    0.90   -3.96  -0.28
N7    0.34   -0.52  -0.96
C8    1.44   -0.26  -0.16
C9    1.83   0.94   0.31
C10   1.11   2.19   0.10
C11   0.34   2.61   -0.96
C12   -0.22  3.90   -0.77
C13   0.14   4.46   0.43
S14   1.14   3.40   1.33
H15   -2.60  1.07   1.51
H16   -0.89  0.52   1.93
H17   -2.99  -1.00  0.31
H18   -1.45  -2.88  0.74
H19   -0.22  -1.79  1.39
H20   -1.12  -1.84  -1.52
H21   1.12   -2.83  -2.03
H22   1.59   -4.72  -0.60
H23   0.44   -4.09  0.69
H24   -0.32  0.25   -0.96
H25   2.04   -1.13  0.07
H26   2.73   0.97   0.91
H27   0.23   2.04   -1.86
H28   -0.84  4.40   -1.49
H29   -0.13  5.42   0.82

**C[S@](=O)N[C@@H](CC(=O)O)C(=O)O**

atom  x (Å)  y (Å)  z (Å)
C1    -2.15  -0.69  2.29
S2    -0.45  -1.11  1.95
O3    0.36   -0.34  2.93
N4    -0.41  -0.39  0.46
C5    0.86   -0.47  -0.27
C6    0.60   -0.53  -1.77
C7    -0.06  0.73   -2.26
O8    -0.57  1.56   -1.55
O9    -0.04  0.82   -3.59
C10   1.86   0.67   0.03
O11   2.54   1.12   -0.85
O12   1.96   1.09   1.28
H13   -2.25  0.40   2.25
H14   -2.35  -1.03  3.30
H15   -2.80  -1.18  1.58
H16   -0.82  0.54   0.41
H17   1.34   -1.40  0.04
H18   -0.06  -1.36  -1.99
H19   1.53   -0.67  -2.31
H20   -0.48  1.65   -3.82
H21   1.39   0.60   1.91